Bonds broken and formed (calculated, gas phase, 298.15 K, bond dissociation enthalpies in kJ/mol, from a machine-learned potential, ±2 kJ/mol)

C[Si](C)(C)CC=C=CCN + hydrogen chloride, Cl -> C[Si](C)(C)CC=C=CC(N)Cl + hydrogen, [H][H]
Broken: C-H in C[Si](C)(C)CC=C=CCN 331, Cl-H in hydrogen chloride, Cl 431
Formed: C-Cl in C[Si](C)(C)CC=C=CC(N)Cl 284, H-H in hydrogen, [H][H] 435
ΔH = 762 - 719 = 43 kJ/mol